Vibrations, computed (gas phase, harmonic)

CONc1coc(C(F)(F)F)c1O[C@H]1CCC[C@@H]1NN, C11H16F3N3O3:

Vibrational wavenumbers, cm⁻¹: 14, 21, 36, 42, 53, 62, 89, 118, 124, 145, 169, 196, 212, 241, 272, 289, 291, 311, 339, 358, 392, 413, 415, 458, 464, 542, 553, 557, 609, 623, 650, 659, 692, 725, 763, 768, 788, 800, 832, 872, 881, 911, 933, 965, 979, 986, 993, 1003, 1020, 1056, 1125, 1128, 1130, 1133, 1180, 1183, 1185, 1193, 1203, 1217, 1221, 1228, 1235, 1261, 1297, 1306, 1316, 1321, 1327, 1342, 1348, 1356, 1386, 1414, 1449, 1466, 1482, 1489, 1493, 1498, 1506, 1516, 1517, 1622, 1672, 1701, 3025, 3043, 3047, 3057, 3058, 3092, 3100, 3109, 3118, 3123, 3147, 3310, 3461, 3474, 3491, 3581
Zero-point energy: 179.2 kcal/mol
Entropy at 298.15 K (vibrations below 60 cm^-1 counted as 60): 603.5 J/(mol K)
Rotational constants (GHz): 0.368, 0.314, 0.203

O=C(OCF)OCc1ccncc1, C8H8FNO3:

Vibrational wavenumbers, cm⁻¹: 19, 42, 48, 87, 107, 168, 217, 293, 342, 383, 393, 445, 505, 589, 653, 678, 696, 759, 804, 814, 868, 889, 917, 983, 1005, 1007, 1010, 1028, 1091, 1093, 1110, 1163, 1202, 1239, 1254, 1256, 1297, 1318, 1326, 1375, 1414, 1447, 1468, 1500, 1522, 1532, 1615, 1651, 1821, 3095, 3111, 3158, 3175, 3178, 3188, 3194, 3209
Zero-point energy: 99.7 kcal/mol
Entropy at 298.15 K (vibrations below 60 cm^-1 counted as 60): 450.3 J/(mol K)
Rotational constants (GHz): 2.061, 0.367, 0.352

O=[N+]([O-])c1ccc([SiH2]OCC(F)F)cc1, C8H9F2NO3Si:

Vibrational wavenumbers, cm⁻¹: 18, 30, 46, 54, 70, 84, 132, 166, 233, 253, 276, 289, 367, 405, 418, 482, 487, 521, 524, 574, 629, 655, 701, 734, 755, 760, 784, 862, 865, 868, 909, 917, 982, 991, 1004, 1038, 1117, 1122, 1126, 1134, 1140, 1155, 1197, 1208, 1296, 1304, 1345, 1356, 1386, 1406, 1412, 1458, 1506, 1524, 1582, 1635, 1645, 2265, 2281, 3040, 3109, 3122, 3176, 3187, 3234, 3234
Zero-point energy: 105.2 kcal/mol
Entropy at 298.15 K (vibrations below 60 cm^-1 counted as 60): 514.1 J/(mol K)
Rotational constants (GHz): 0.977, 0.252, 0.225

ClCBr, CH2BrCl:

Vibrational wavenumbers, cm⁻¹: 228, 627, 766, 864, 1156, 1256, 1463, 3133, 3218
Zero-point energy: 18.2 kcal/mol
Entropy at 298.15 K (vibrations below 60 cm^-1 counted as 60): 287.0 J/(mol K)
Rotational constants (GHz): 29.454, 2.142, 2.023

OC[C@H](S)Br, C2H5BrOS:

Vibrational wavenumbers, cm⁻¹: 127, 193, 237, 302, 310, 415, 514, 635, 700, 939, 945, 1031, 1117, 1177, 1238, 1279, 1391, 1422, 1500, 2695, 3040, 3112, 3133, 3794
Zero-point energy: 44.7 kcal/mol
Entropy at 298.15 K (vibrations below 60 cm^-1 counted as 60): 342.5 J/(mol K)
Rotational constants (GHz): 3.113, 1.741, 1.266

N#C[C@H]1CC=CCC1, C7H9N:

Vibrational wavenumbers, cm⁻¹: 113, 150, 185, 290, 393, 396, 484, 528, 548, 666, 733, 817, 886, 934, 944, 971, 992, 1041, 1068, 1090, 1111, 1163, 1215, 1244, 1292, 1319, 1326, 1367, 1381, 1407, 1428, 1484, 1489, 1504, 1705, 2291, 3023, 3033, 3042, 3053, 3075, 3084, 3107, 3162, 3182
Zero-point energy: 91.1 kcal/mol
Entropy at 298.15 K (vibrations below 60 cm^-1 counted as 60): 349.2 J/(mol K)
Rotational constants (GHz): 4.606, 1.469, 1.169